## Electron affinities of radicals (computed, gas phase, 298.15 K, ±1.9 kJ/mol)

radical: anion | electron affinity (kJ/mol)
C=C[C](N)C(=O)O: C=C[C-](N)C(=O)O | 144
[CH2]S(=O)(=O)C=CCCl: [CH2-]S(=O)(=O)C=CCCl | 244
C=CC([S])OC=CC: C=CC([S-])OC=CC | 246
[O]B(O)c1ccccn1: [O-]B(O)c1ccccn1 | 307
FC(F)CO[SiH2][S]: FC(F)CO[SiH2][S-] | 333